**Calculated electron affinities of radicals (isolated molecules, 298.15 K, ±2 kJ/mol)**

radical	anion	electron affinity (kJ/mol)
CCc1ccncc1[NH]	CCc1ccncc1[NH-]	184.0
CCc1ccncc1[O]	CCc1ccncc1[O-]	243.4